**Reaction thermochemistry (computed, isolated molecules, 298.15 K, ±3 kJ/mol)**

{"reaction": "COc1ccc(CO[SiH3])cc1 + C -> CO[SiH3] + COc1ccc(C)cc1", "type": "exchange of groups with methane", "heat_of_reaction_kj_per_mol": 21.6, "delta_g_kj_per_mol": 7.8}
{"reaction": "COc1ccc(CO[SiH3])cc1 + ClCl -> [SiH3]OCc1ccc(OCCl)cc1 + Cl", "type": "chlorination of a saturated carbon", "heat_of_reaction_kj_per_mol": -125.6, "delta_g_kj_per_mol": -122.3}
{"reaction": "COc1ccc(CO[SiH3])cc1 + O[N+](=O)[O-] -> COc1ccc(CO[SiH3])cc1[N+](=O)[O-] + O", "type": "nitration of the aromatic ring with nitric acid", "heat_of_reaction_kj_per_mol": -102.1, "delta_g_kj_per_mol": -96.5}
{"reaction": "COc1ccc(CO[SiH3])cc1 + ClCl -> COc1ccc(C(Cl)O[SiH3])cc1 + Cl", "type": "chlorination of a saturated carbon", "heat_of_reaction_kj_per_mol": -131.5, "delta_g_kj_per_mol": -127.7}
{"reaction": "COc1ccc(CO[SiH3])cc1 + ClCl -> COc1ccc(CO[SiH3])c(Cl)c1 + Cl", "type": "chlorination of the aromatic ring", "heat_of_reaction_kj_per_mol": -124.1, "delta_g_kj_per_mol": -122.9}
{"reaction": "COc1ccc(CO[SiH3])cc1 + O[N+](=O)[O-] -> COc1ccc(CO[SiH3])c([N+](=O)[O-])c1 + O", "type": "nitration of the aromatic ring with nitric acid", "heat_of_reaction_kj_per_mol": -122.3, "delta_g_kj_per_mol": -115.0}
{"reaction": "COc1ccc(CO[SiH3])cc1 + ClCl -> COc1ccc(CO[SiH3])cc1Cl + Cl", "type": "chlorination of the aromatic ring", "heat_of_reaction_kj_per_mol": -115.2, "delta_g_kj_per_mol": -112.5}
{"reaction": "COc1ccc([SiH2]OCC(C)C)cc1 + ClCl -> COc1ccc([SiH2]OCC(C)C)cc1Cl + Cl", "type": "chlorination of the aromatic ring", "heat_of_reaction_kj_per_mol": -116.4, "delta_g_kj_per_mol": -112.9}
{"reaction": "COc1ccc([SiH2]OCC(C)C)cc1 + ClCl -> COc1ccc([SiH2]OCC(C)(C)Cl)cc1 + Cl", "type": "chlorination of a saturated carbon", "heat_of_reaction_kj_per_mol": -139.3, "delta_g_kj_per_mol": -134.7}
{"reaction": "COc1ccc([SiH2]OCC(C)C)cc1 + C -> CC + CCCO[SiH2]c1ccc(OC)cc1", "type": "exchange of groups with methane", "heat_of_reaction_kj_per_mol": 19.3, "delta_g_kj_per_mol": 14.3}
{"reaction": "COc1ccc([SiH2]OCC(C)C)cc1 + O[N+](=O)[O-] -> COc1ccc([SiH2]OCC(C)C)c([N+](=O)[O-])c1 + O", "type": "nitration of the aromatic ring with nitric acid", "heat_of_reaction_kj_per_mol": -134.1, "delta_g_kj_per_mol": -122.8}
{"reaction": "COc1ccc([SiH2]OCC(C)C)cc1 + ClCl -> COc1ccc([SiH2]OC(Cl)C(C)C)cc1 + Cl", "type": "chlorination of a saturated carbon", "heat_of_reaction_kj_per_mol": -143.6, "delta_g_kj_per_mol": -139.0}
{"reaction": "COc1ccc([SiH2]OCC(C)C)cc1 + ClCl -> COc1ccc([SiH2]OCC(C)C)c(Cl)c1 + Cl", "type": "chlorination of the aromatic ring", "heat_of_reaction_kj_per_mol": -126.7, "delta_g_kj_per_mol": -123.0}
{"reaction": "COc1ccc([SiH2]OCC(C)C)cc1 + O[N+](=O)[O-] -> COc1ccc([SiH2]OCC(C)C)cc1[N+](=O)[O-] + O", "type": "nitration of the aromatic ring with nitric acid", "heat_of_reaction_kj_per_mol": -105.0, "delta_g_kj_per_mol": -98.1}
{"reaction": "COc1ccc([SiH2]OCCCl)cc1 + ClCl -> COc1ccc([SiH2]OCC(Cl)Cl)cc1 + Cl", "type": "chlorination of a saturated carbon", "heat_of_reaction_kj_per_mol": -113.7, "delta_g_kj_per_mol": -109.3}
{"reaction": "COc1ccc([SiH2]OCCCl)cc1 + ClCl -> COc1ccc([SiH2]OCCCl)c(Cl)c1 + Cl", "type": "chlorination of the aromatic ring", "heat_of_reaction_kj_per_mol": -126.4, "delta_g_kj_per_mol": -124.2}
{"reaction": "COc1ccc([SiH2]OCCCl)cc1 + ClCl -> COc1ccc([SiH2]OC(Cl)CCl)cc1 + Cl", "type": "chlorination of a saturated carbon", "heat_of_reaction_kj_per_mol": -139.0, "delta_g_kj_per_mol": -134.9}
{"reaction": "COc1ccc([SiH2]OCCCl)cc1 + O -> COc1ccc([SiH2]OCCO)cc1 + Cl", "type": "exchange of chlorine for hydroxyl", "heat_of_reaction_kj_per_mol": 18.5, "delta_g_kj_per_mol": 20.2}
{"reaction": "COc1ccc([SiH2]OCCCl)cc1 -> C=CO[SiH2]c1ccc(OC)cc1 + Cl", "type": "loss of hydrogen chloride", "heat_of_reaction_kj_per_mol": 48.6, "delta_g_kj_per_mol": 2.7}
{"reaction": "COc1ccc([SiH2]OCCCl)cc1 + C -> CCO[SiH2]c1ccc(OC)cc1 + CCl", "type": "exchange of groups with methane", "heat_of_reaction_kj_per_mol": 16.2, "delta_g_kj_per_mol": 8.0}
{"reaction": "COc1ccc([SiH2]OCCCl)cc1 + O[N+](=O)[O-] -> COc1ccc([SiH2]OCCCl)c([N+](=O)[O-])c1 + O", "type": "nitration of the aromatic ring with nitric acid", "heat_of_reaction_kj_per_mol": -143.4, "delta_g_kj_per_mol": -135.9}
{"reaction": "COc1ccc([SiH2]OCCCl)cc1 + O[N+](=O)[O-] -> COc1ccc([SiH2]OCCCl)cc1[N+](=O)[O-] + O", "type": "nitration of the aromatic ring with nitric acid", "heat_of_reaction_kj_per_mol": -104.0, "delta_g_kj_per_mol": -97.3}
{"reaction": "COc1ccc([SiH2]OC[Si](C)(C)C)cc1 + O[N+](=O)[O-] -> COc1ccc([SiH2]OC[Si](C)(C)C)cc1[N+](=O)[O-] + O", "type": "nitration of the aromatic ring with nitric acid", "heat_of_reaction_kj_per_mol": -106.2, "delta_g_kj_per_mol": -98.5}
{"reaction": "COc1ccc([SiH2]OC[Si](C)(C)C)cc1 + ClCl -> C[Si](C)(C)CO[SiH2]c1ccc(OCCl)cc1 + Cl", "type": "chlorination of a saturated carbon", "heat_of_reaction_kj_per_mol": -125.5, "delta_g_kj_per_mol": -121.2}
{"reaction": "COc1ccc([SiH2]OC[Si](C)(C)C)cc1 + ClCl -> COc1ccc([SiH2]OC[Si](C)(C)C)cc1Cl + Cl", "type": "chlorination of the aromatic ring", "heat_of_reaction_kj_per_mol": -116.9, "delta_g_kj_per_mol": -112.8}
{"reaction": "COc1ccc([SiH2]OC[Si](C)(C)C)cc1 + ClCl -> COc1ccc([SiH2]OC[Si](C)(C)C)c(Cl)c1 + Cl", "type": "chlorination of the aromatic ring", "heat_of_reaction_kj_per_mol": -126.3, "delta_g_kj_per_mol": -122.3}
{"reaction": "COc1ccc([SiH2]OC[Si](C)(C)C)cc1 + ClCl -> COc1ccc([SiH2]OC[Si](C)(C)CCl)cc1 + Cl", "type": "chlorination of a saturated carbon", "heat_of_reaction_kj_per_mol": -109.5, "delta_g_kj_per_mol": -105.1}
{"reaction": "COc1ccc([SiH2]OC[Si](C)(C)C)cc1 + O[N+](=O)[O-] -> COc1ccc([SiH2]OC[Si](C)(C)C)c([N+](=O)[O-])c1 + O", "type": "nitration of the aromatic ring with nitric acid", "heat_of_reaction_kj_per_mol": -142.8, "delta_g_kj_per_mol": -133.5}